Computed enthalpies of homolysis (gas phase, 298.15 K, ±0.5 kcal/mol):

OCc1ccc(S)nn1

bond: radicals formed; enthalpy of homolysis (kcal/mol)
C-H: O[CH]c1ccc(S)nn1 + [H]; 79.6
C-O: [OH] + [CH2]c1ccc(S)nn1; 84.0
C-S: OCc1cc[c]nn1 + [SH]; 86.4
S-H: OCc1ccc([S])nn1 + [H]; 87.1
C-C: [CH2]O + Sc1cc[c]nn1; 99.2
O-H: [O]Cc1ccc(S)nn1 + [H]; 106.2
C-H: OCc1[c]cc(S)nn1 + [H]; 111.8
C-H: OCc1c[c]c(S)nn1 + [H]; 112.1

CCc1ncccc1N

C-C: [CH3] + [CH2]c1ncccc1N; 77.8
C-H: C[CH]c1ncccc1N + [H]; 87.2
N-H: CCc1ncccc1[NH] + [H]; 90.5
C-C: [CH2]C + Nc1[c]nccc1; 97.8
C-H: [CH2]Cc1ncccc1N + [H]; 100.7
C-N: CCc1[c]cccn1 + [NH2]; 103.6
C-H: CCc1n[c]ccc1N + [H]; 108.0
C-H: CCc1ncc[c]c1N + [H]; 112.4
C-H: CCc1nc[c]cc1N + [H]; 113.0

CS(=O)(=O)C1CCCC1

C-S: C[S](=O)=O + [CH]1CCCC1; 70.7
C-S: [CH3] + O=[S](=O)C1CCCC1; 71.6
C-H: CS(=O)(=O)[C]1CCCC1 + [H]; 96.5
C-H: CS(=O)(=O)C1[CH]CCC1 + [H]; 97.2
C-H: CS(=O)(=O)C1C[CH]CC1 + [H]; 98.1
C-H: [CH2]S(=O)(=O)C1CCCC1 + [H]; 104.6

C=CC(=O)OCS

C-S: [CH2]OC(=O)C=C + [SH]; 74.1
C-O: C=CC([O])=O + [CH2]S; 83.6
S-H: C=CC(=O)OC[S] + [H]; 87.9
C-H: C=CC(=O)O[CH]S + [H]; 97.2
C-O: C=C[C]=O + [O]CS; 99.1
C-C: [CH]=C + O=[C]OCS; 105.6
C-H: [CH]=CC(=O)OCS + [H]; 112.4
C-H: C=[C]C(=O)OCS + [H]; 112.5